A distorted molecule: calculated positions (Å) and forces (kcal/mol/Å, ±0.2); atoms in the order of the SMILES, hydrogens last

C[S@](=O)CC(=O)NC[SiH3]

Energy above the relaxed shape: 7.1 kcal/mol

C1: at (-1.001, -2.154, 0.256); force (-4.2, -2.6, 13.5)
S2: at (-2.072, -1.137, -0.704); force (-20.0, 2.6, -16.5)
O3: at (-1.325, -0.774, -1.960); force (-3.5, 4.9, 18.1)
C4: at (-2.159, 0.320, 0.418); force (43.4, 12.9, -49.0)
C5: at (-0.760, 0.875, 0.697); force (-12.3, -13.7, 89.2)
O6: at (-0.409, 1.019, 1.891); force (-9.9, -0.5, -33.2)
N7: at (0.023, 1.125, -0.317); force (4.2, -4.6, -81.1)
C8: at (1.390, 1.591, -0.185); force (-5.1, 25.5, 27.5)
Si9: at (2.620, 0.221, -0.300); force (12.4, -11.2, -10.4)
H10: at (-0.864, -3.064, -0.314); force (3.9, -1.9, -0.5)
H11: at (-1.484, -2.369, 1.213); force (-0.8, -1.0, -3.4)
H12: at (-0.086, -1.626, 0.446); force (13.4, 1.0, -0.8)
H13: at (-2.632, 0.049, 1.323); force (-13.4, -3.6, 18.3)
H14: at (-2.664, 1.075, -0.188); force (-11.5, -5.0, 5.9)
H15: at (-0.292, 0.766, -1.261); force (9.5, 10.8, 32.0)
H16: at (1.468, 2.090, 0.803); force (-1.1, -11.1, -8.4)
H17: at (1.588, 2.396, -0.881); force (-1.8, 0.6, -10.3)
H18: at (2.281, -0.772, 0.716); force (-1.8, -6.3, 2.5)
H19: at (2.539, -0.375, -1.670); force (1.0, 1.4, 8.0)
H20: at (4.001, 0.690, -0.046); force (-2.4, 1.7, -1.5)